**Conformers (calculated, gas phase, atoms numbered as in the SMILES, hydrogens last, ±0.1 kcal/mol)**

O/N=C/c1ccc2ccccc2c1:

| conformer | shape | energy above the lowest (kcal/mol) |
| --- | --- | --- |
| 1 | H14-O1-N2-C3 -180°; N2-C3-C4-C5 0° | 0.00 |
| 2 | H14-O1-N2-C3 -180°; N2-C3-C4-C5 -179° | 1.07 |

O/N=C/c1ccc2cccnc2c1:

| conformer | shape | energy above the lowest (kcal/mol) |
| --- | --- | --- |
| 1 | H14-O1-N2-C3 -180°; N2-C3-C4-C5 0° | 0.00 |
| 2 | H14-O1-N2-C3 -180°; N2-C3-C4-C5 179° | 1.44 |

O/N=C/c1ccc2ccnnc2c1:

| conformer | shape | energy above the lowest (kcal/mol) |
| --- | --- | --- |
| 1 | H14-O1-N2-C3 180°; N2-C3-C4-C5 -1° | 0.00 |
| 2 | H14-O1-N2-C3 180°; N2-C3-C4-C5 179° | 1.62 |

O/N=C\c1ccc2ccnnc2c1:

| conformer | shape | energy above the lowest (kcal/mol) |
| --- | --- | --- |
| 1 | H14-O1-N2-C3 -180°; N2-C3-C4-C5 2° | 0.00 |
| 2 | H14-O1-N2-C3 -180°; N2-C3-C4-C5 -180° | 0.27 |

O/N=C/c1ccc2cncnc2c1:

| conformer | shape | energy above the lowest (kcal/mol) |
| --- | --- | --- |
| 1 | H14-O1-N2-C3 -180°; N2-C3-C4-C5 1° | 0.00 |
| 2 | H14-O1-N2-C3 180°; N2-C3-C4-C5 179° | 1.35 |

O/N=C\c1ccc2cncnc2c1:

| conformer | shape | energy above the lowest (kcal/mol) |
| --- | --- | --- |
| 1 | H14-O1-N2-C3 180°; N2-C3-C4-C5 1° | 0.00 |
| 2 | H14-O1-N2-C3 -179°; N2-C3-C4-C5 179° | 0.19 |